Vibrations, calculated (isolated molecules, harmonic)

O=C(c1cncc2nnsc12)[C@@H](COc1nnc(S)[nH]1)C(F)(F)F, C11H7F3N6O2S2

Frequencies (harmonic, cm-1): 19, 27, 30, 43, 63, 69, 100, 122, 126, 139, 149, 166, 198, 208, 219, 226, 239, 289, 327, 342, 372, 378, 429, 457, 459, 470, 479, 509, 531, 539, 566, 572, 580, 614, 632, 669, 676, 718, 728, 740, 761, 773, 795, 830, 882, 917, 948, 977, 997, 1008, 1016, 1024, 1068, 1097, 1104, 1118, 1140, 1156, 1184, 1203, 1224, 1264, 1287, 1303, 1316, 1332, 1347, 1376, 1409, 1426, 1434, 1439, 1477, 1494, 1497, 1542, 1581, 1615, 1629, 1726, 2716, 3074, 3113, 3156, 3161, 3188, 3667
Zero-point energy: 508.5 kJ/mol
Entropy at 298.15 K (vibrations below 60 cm^-1 counted as 60): 632.8 J/(mol K)
Rotational constants (GHz): 0.355, 0.113, 0.091

O=C(c1cnccc1F)N1CCC(B(O)OC(F)(F)F)CC1, C12H13BF4N2O3

Frequencies (harmonic, cm-1): 17, 22, 33, 49, 51, 83, 86, 93, 131, 157, 165, 195, 202, 243, 286, 296, 326, 352, 372, 393, 418, 441, 452, 467, 488, 532, 540, 552, 578, 599, 603, 639, 657, 668, 720, 725, 732, 785, 809, 828, 843, 847, 860, 907, 931, 954, 958, 997, 998, 1018, 1027, 1052, 1062, 1110, 1125, 1153, 1194, 1196, 1215, 1230, 1239, 1248, 1262, 1275, 1290, 1300, 1303, 1315, 1317, 1332, 1358, 1372, 1385, 1405, 1414, 1430, 1434, 1486, 1494, 1497, 1502, 1512, 1526, 1614, 1655, 1704, 2983, 3000, 3007, 3014, 3045, 3063, 3102, 3146, 3148, 3186, 3188, 3223, 3876
Zero-point energy: 682.6 kJ/mol
Entropy at 298.15 K (vibrations below 60 cm^-1 counted as 60): 607.0 J/(mol K)
Rotational constants (GHz): 0.633, 0.113, 0.103

O=C(c1cnccn1)[C@@H]1CC[C@@H]2CC[C@@H](C(F)F)C[C@]2(Cl)C1, C16H19ClF2N2O

Frequencies (harmonic, cm-1): 24, 34, 36, 62, 72, 103, 128, 134, 150, 186, 196, 221, 240, 251, 266, 280, 333, 348, 384, 388, 403, 414, 434, 444, 452, 470, 514, 528, 559, 612, 620, 634, 681, 710, 738, 774, 788, 814, 839, 864, 878, 896, 915, 926, 942, 981, 986, 998, 1001, 1012, 1033, 1036, 1058, 1072, 1080, 1095, 1107, 1116, 1134, 1146, 1148, 1154, 1184, 1194, 1197, 1201, 1212, 1243, 1256, 1276, 1288, 1304, 1315, 1316, 1328, 1333, 1339, 1350, 1373, 1380, 1384, 1386, 1394, 1399, 1403, 1413, 1439, 1447, 1478, 1489, 1492, 1499, 1502, 1504, 1507, 1578, 1618, 1746, 3013, 3024, 3031, 3032, 3041, 3044, 3048, 3055, 3076, 3081, 3083, 3088, 3097, 3099, 3104, 3104, 3181, 3197, 3209
Zero-point energy: 880.5 kJ/mol
Entropy at 298.15 K (vibrations below 60 cm^-1 counted as 60): 595.1 J/(mol K)
Rotational constants (GHz): 0.551, 0.120, 0.113

O=C(c1cnccn1)c1cc(/N=N/c2cnncn2)cnn1, C12H7N9O

Frequencies (harmonic, cm-1): 18, 18, 36, 56, 64, 82, 98, 131, 141, 192, 220, 221, 269, 295, 344, 355, 373, 402, 428, 442, 474, 546, 571, 584, 620, 626, 664, 694, 724, 738, 764, 784, 790, 807, 872, 885, 921, 942, 949, 962, 968, 986, 1000, 1005, 1014, 1035, 1041, 1068, 1072, 1118, 1134, 1147, 1191, 1195, 1197, 1242, 1268, 1300, 1315, 1328, 1337, 1393, 1432, 1461, 1467, 1503, 1532, 1572, 1580, 1592, 1602, 1618, 1622, 1744, 3182, 3198, 3201, 3202, 3215, 3224, 3225
Zero-point energy: 512.2 kJ/mol
Entropy at 298.15 K (vibrations below 60 cm^-1 counted as 60): 567.0 J/(mol K)
Rotational constants (GHz): 0.926, 0.100, 0.096

O=C(c1cncnc1)C1CCC1, C9H10N2O

Frequencies (harmonic, cm-1): 34, 64, 112, 125, 157, 234, 298, 325, 386, 399, 458, 596, 636, 684, 731, 740, 768, 793, 870, 916, 942, 944, 968, 990, 1004, 1030, 1042, 1060, 1090, 1128, 1149, 1198, 1211, 1219, 1232, 1257, 1261, 1268, 1283, 1290, 1368, 1388, 1447, 1465, 1485, 1494, 1519, 1602, 1629, 1743, 3062, 3066, 3073, 3083, 3122, 3133, 3147, 3184, 3195, 3199
Zero-point energy: 468.3 kJ/mol
Entropy at 298.15 K (vibrations below 60 cm^-1 counted as 60): 420.7 J/(mol K)
Rotational constants (GHz): 2.346, 0.561, 0.474

O=C(c1cncnc1)c1cn[nH]n1, C7H5N5O

Frequencies (harmonic, cm-1): 39, 50, 111, 158, 215, 237, 312, 371, 399, 427, 577, 583, 636, 665, 724, 732, 743, 780, 901, 919, 946, 987, 1003, 1028, 1037, 1066, 1127, 1150, 1200, 1209, 1220, 1242, 1283, 1372, 1380, 1410, 1446, 1462, 1501, 1553, 1599, 1628, 1718, 3193, 3196, 3216, 3294, 3668
Zero-point energy: 333.2 kJ/mol
Entropy at 298.15 K (vibrations below 60 cm^-1 counted as 60): 415.0 J/(mol K)
Rotational constants (GHz): 2.125, 0.499, 0.413